**Computed tautomeric equilibria (isolated molecules, 298.15 K, from a machine-learned potential, ±0.7 kcal/mol)**

tautomer A: tautomer B | ΔH (A to B) (kcal/mol) | ΔG (A to B) (kcal/mol)
CN(CCN)C(=O)C[N+](=O)[O-]: CN(CCN)C(O)=C=[N+]([O-])O | 51.8 | 52.3
CN(CCN)C(=O)C[N+](=O)[O-]: CN(CCN)C(O)=C[N+](=O)[O-] | 5.6 | 6.7
CN(CCN)C(=O)C[N+](=O)[O-]: CN(CCN)C(=O)C=[N+]([O-])O | 11.5 | 12.2
NCc1cccnc1Cc1ccccc1: NCC1=CC=CNC1=Cc1ccccc1 | 17.5 | 17.3
C=CCC(=O)C(O)c1ccc(OC)cc1: CCC=C(O)C(=O)c1ccc(OC)cc1 | -10.5 | -10.4
C=CCC(=O)C(O)c1ccc(OC)cc1: C=CC=C(O)C(O)c1ccc(OC)cc1 | 7.1 | 7.3
C=CCC(=O)C(O)c1ccc(OC)cc1: CC=CC(=O)C(O)c1ccc(OC)cc1 | -4.6 | -4.8
C=CCC(=O)C(O)c1ccc(OC)cc1: CCCC(=O)C(=O)c1ccc(OC)cc1 | -13.3 | -13.7